# Computed conformers (isolated molecules, atoms numbered as in the SMILES, hydrogens last, machine-learned potential, ±0.004 eV)

## C=C(C)COC(=O)OCc1ccccc1

conformer,shape,relative energy (eV)
1,C1-C2-C4-O5 -124°; C2-C4-O5-C6 -98°; C4-O5-C6-O7 -5°; O5-C6-O8-C9 -173°; C6-O8-C9-C10 80°,0.000
2,C1-C2-C4-O5 124°; C2-C4-O5-C6 173°; C4-O5-C6-O7 0°; O5-C6-O8-C9 175°; C6-O8-C9-C10 -82°,0.009
3,C1-C2-C4-O5 126°; C2-C4-O5-C6 179°; C4-O5-C6-O7 0°; O5-C6-O8-C9 -176°; C6-O8-C9-C10 83°,0.011
4,C1-C2-C4-O5 -117°; C2-C4-O5-C6 87°; C4-O5-C6-O7 5°; O5-C6-O8-C9 -175°; C6-O8-C9-C10 83°,0.016
5,C1-C2-C4-O5 124°; C2-C4-O5-C6 178°; C4-O5-C6-O7 0°; O5-C6-O8-C9 -178°; C6-O8-C9-C10 179°,0.046

## C=CCCOC(=O)OCC(=O)OC

conformer,shape,relative energy (eV)
1,C1-C2-C3-C4 109°; C2-C3-C4-O5 -59°; C3-C4-O5-C6 -76°; C4-O5-C6-O7 -7°; O5-C6-O8-C9 -174°,0.000
2,C1-C2-C3-C4 -117°; C2-C3-C4-O5 -60°; C3-C4-O5-C6 -80°; C4-O5-C6-O7 -5°; O5-C6-O8-C9 -173°,0.015
3,C1-C2-C3-C4 121°; C2-C3-C4-O5 64°; C3-C4-O5-C6 -179°; C4-O5-C6-O7 -1°; O5-C6-O8-C9 -176°,0.029
4,C1-C2-C3-C4 116°; C2-C3-C4-O5 177°; C3-C4-O5-C6 180°; C4-O5-C6-O7 -1°; O5-C6-O8-C9 -176°,0.031
5,C1-C2-C3-C4 120°; C2-C3-C4-O5 -68°; C3-C4-O5-C6 174°; C4-O5-C6-O7 -3°; O5-C6-O8-C9 -176°,0.042

## C=CCCOC(=O)OCC(C)=O

conformer,shape,relative energy (eV)
1,C1-C2-C3-C4 -115°; C2-C3-C4-O5 -179°; C3-C4-O5-C6 81°; C4-O5-C6-O7 4°; O5-C6-O8-C9 174°,0.000
2,C1-C2-C3-C4 119°; C2-C3-C4-O5 64°; C3-C4-O5-C6 -180°; C4-O5-C6-O7 1°; O5-C6-O8-C9 175°,0.013
3,C1-C2-C3-C4 116°; C2-C3-C4-O5 176°; C3-C4-O5-C6 -180°; C4-O5-C6-O7 -2°; O5-C6-O8-C9 -174°,0.018
4,C1-C2-C3-C4 121°; C2-C3-C4-O5 60°; C3-C4-O5-C6 83°; C4-O5-C6-O7 0°; O5-C6-O8-C9 -174°,0.021
5,C1-C2-C3-C4 -121°; C2-C3-C4-O5 65°; C3-C4-O5-C6 -178°; C4-O5-C6-O7 -2°; O5-C6-O8-C9 -174°,0.033

## C=CCCOC(=O)OCCC

conformer,shape,relative energy (eV)
1,C1-C2-C3-C4 117°; C2-C3-C4-O5 -64°; C3-C4-O5-C6 97°; C4-O5-C6-O7 5°; O5-C6-O8-C9 -179°,0.000
2,C1-C2-C3-C4 115°; C2-C3-C4-O5 174°; C3-C4-O5-C6 82°; C4-O5-C6-O7 1°; O5-C6-O8-C9 -179°,0.003
3,C1-C2-C3-C4 119°; C2-C3-C4-O5 64°; C3-C4-O5-C6 -179°; C4-O5-C6-O7 0°; O5-C6-O8-C9 180°,0.005
4,C1-C2-C3-C4 114°; C2-C3-C4-O5 173°; C3-C4-O5-C6 82°; C4-O5-C6-O7 1°; O5-C6-O8-C9 -178°,0.007
5,C1-C2-C3-C4 115°; C2-C3-C4-O5 174°; C3-C4-O5-C6 82°; C4-O5-C6-O7 1°; O5-C6-O8-C9 -179°,0.011

## C=CCCOC(=O)OCCN

conformer,shape,relative energy (eV)
1,C1-C2-C3-C4 115°; C2-C3-C4-O5 173°; C3-C4-O5-C6 81°; C4-O5-C6-O7 2°; O5-C6-O8-C9 -178°,0.000
2,C1-C2-C3-C4 115°; C2-C3-C4-O5 174°; C3-C4-O5-C6 82°; C4-O5-C6-O7 2°; O5-C6-O8-C9 -178°,0.007
3,C1-C2-C3-C4 -115°; C2-C3-C4-O5 -174°; C3-C4-O5-C6 -82°; C4-O5-C6-O7 -1°; O5-C6-O8-C9 180°,0.008
4,C1-C2-C3-C4 119°; C2-C3-C4-O5 64°; C3-C4-O5-C6 -178°; C4-O5-C6-O7 0°; O5-C6-O8-C9 -180°,0.010
5,C1-C2-C3-C4 -116°; C2-C3-C4-O5 179°; C3-C4-O5-C6 83°; C4-O5-C6-O7 2°; O5-C6-O8-C9 178°,0.014

## C=CCCOC(=O)OCF

conformer,shape,relative energy (eV)
1,C1-C2-C3-C4 115°; C2-C3-C4-O5 -180°; C3-C4-O5-C6 -82°; C4-O5-C6-O7 -1°; O5-C6-O8-C9 176°,0.000
2,C1-C2-C3-C4 -115°; C2-C3-C4-O5 -174°; C3-C4-O5-C6 -82°; C4-O5-C6-O7 -1°; O5-C6-O8-C9 175°,0.004
3,C1-C2-C3-C4 116°; C2-C3-C4-O5 177°; C3-C4-O5-C6 180°; C4-O5-C6-O7 0°; O5-C6-O8-C9 -176°,0.008
4,C1-C2-C3-C4 117°; C2-C3-C4-O5 178°; C3-C4-O5-C6 179°; C4-O5-C6-O7 1°; O5-C6-O8-C9 177°,0.009
5,C1-C2-C3-C4 -121°; C2-C3-C4-O5 -61°; C3-C4-O5-C6 -83°; C4-O5-C6-O7 -1°; O5-C6-O8-C9 176°,0.011